Computed enthalpies of isomers (gas phase, 298.15 K)

**C12H11F3O (±1.1 kJ/mol)**

| isomer | enthalpy above the lowest of these (kJ/mol) |
| --- | --- |
| C=COC/C=C/c1ccc(C(F)(F)F)cc1 | 0 |
| C=COC/C=C\c1ccc(C(F)(F)F)cc1 | 7 |

**C11H13Cl (±2 kJ/mol)**

| isomer | enthalpy above the lowest of these (kJ/mol) |
| --- | --- |
| C=C(C)c1cccc(CCCl)c1 | 0 |
| CC/C(C)=C/c1ccc(Cl)cc1 | 1 |
| ClC/C=C/CCc1ccccc1 | 21 |
| C=CCCc1cccc(CCl)c1 | 23 |
| ClC[C@H]1CC[C@@H]1c1ccccc1 | 30 |
| Cl[C@H](c1ccccc1)C1CCC1 | 33 |
| ClCc1cccc(C2CCC2)c1 | 39 |
| Clc1cccc(CCC2CC2)c1 | 47 |

**C5H8N2O4 (±0.9 kJ/mol)**

| isomer | enthalpy above the lowest of these (kJ/mol) |
| --- | --- |
| NC/C=N/OC(=O)CC(=O)O | 0 |
| NC/C=N\OC(=O)CC(=O)O | 4 |

**C7H13NO3 (±2 kJ/mol)**

| isomer | enthalpy above the lowest of these (kJ/mol) |
| --- | --- |
| CC(=O)O[C@H]1C[C@H](CN)CO1 | 0 |
| CC(=O)O[C@H]1CO[C@H](CN)C1 | 9 |
| COC(=O)[C@H]1CO[C@H](CN)C1 | 30 |
| CO[C@H]1CO[C@@H](NC(C)=O)C1 | 38 |
| COC(=O)[C@H]1C[C@H](CN)CO1 | 44 |